Bond dissociation enthalpies of CC(O)=Cc1ccc(N)cc1, computed (isolated molecules, 298.15 K, from a machine-learned potential, ±0.5 kcal/mol)

bond	radicals formed	bond dissociation enthalpy (kcal/mol)
C-C	[CH3] + Nc1ccc(C=[C]O)cc1	103.4
C-O	C[C]=Cc1ccc(N)cc1 + [OH]	109.2
C-C	[CH]=C(C)O + Nc1cc[c]cc1	119.1
C-N	CC(O)=Cc1cc[c]cc1 + [NH2]	104.2
C-H	[CH2]C(O)=Cc1ccc(N)cc1 + [H]	85.2
O-H	CC([O])=Cc1ccc(N)cc1 + [H]	74.2
C-H	CC(O)=[C]c1ccc(N)cc1 + [H]	105.1
C-H	CC(O)=Cc1[c]cc(N)cc1 + [H]	112.8
C-H	CC(O)=Cc1c[c]c(N)cc1 + [H]	112.9
N-H	CC(O)=Cc1ccc([NH])cc1 + [H]	89.0